Computed proton affinities (gas phase, 298.15 K, ±0.5 kcal/mol)

**NCCNC(=O)OCF**

{"ion_formed": "[NH3+]CCNC(=O)OCF", "atom": "N", "proton_affinity_kcal_per_mol": 226.9}

**COc1cccc(C(=O)CN)c1**

{"ion_formed": "COc1cccc(C(=O)C[NH3+])c1", "atom": "N", "proton_affinity_kcal_per_mol": 222.9}
{"ion_formed": "COc1cccc(C(=[OH+])CN)c1", "atom": "O", "proton_affinity_kcal_per_mol": 218.8}
{"ion_formed": "C[OH+]c1cccc(C(=O)CN)c1", "atom": "O", "proton_affinity_kcal_per_mol": 185.1}

**O=C(NC1CCC2CCNCCCC21)c1cnc2ccccc2c1**

{"ion_formed": "O=C(NC1CCC2CC[NH2+]CCCC21)c1cnc2ccccc2c1", "atom": "N", "proton_affinity_kcal_per_mol": 231.3}
{"ion_formed": "O=C(NC1CCC2CCNCCCC21)c1c[nH+]c2ccccc2c1", "atom": "N", "proton_affinity_kcal_per_mol": 228.5}
{"ion_formed": "[OH+]=C(NC1CCC2CCNCCCC21)c1cnc2ccccc2c1", "atom": "O", "proton_affinity_kcal_per_mol": 222.5}

**CCC(O)=CS(C)(=O)=O**

{"ion_formed": "CCC(O)=CS(C)(=O)=[OH+]", "atom": "O", "proton_affinity_kcal_per_mol": 196.8}